Calculated positions (Å), relaxed molecules. Atoms in the order of the SMILES, hydrogens last

## C[S@@](=O)/C=C/[C@H]1C[C@H]1c1ccccc1

atom x y z
C1 -0.338 0.814 -3.905
S2 1.270 1.057 -3.133
O3 1.106 2.150 -2.148
C4 1.271 -0.472 -2.233
C5 1.252 -0.442 -0.901
C6 1.292 -1.633 -0.046
C7 1.973 -1.536 1.300
C8 0.485 -1.638 1.247
C9 -0.399 -0.487 1.582
C10 -1.636 -0.368 0.945
C11 -2.483 0.694 1.231
C12 -2.103 1.658 2.161
C13 -0.877 1.546 2.803
C14 -0.031 0.478 2.515
H15 -0.308 -0.080 -4.525
H16 -1.078 0.722 -3.114
H17 -0.534 1.691 -4.519
H18 1.347 -1.376 -2.825
H19 1.192 0.532 -0.425
H20 1.363 -2.581 -0.561
H21 2.401 -0.575 1.548
H22 2.538 -2.391 1.641
H23 0.072 -2.608 1.496
H24 -1.926 -1.110 0.213
H25 -3.435 0.776 0.725
H26 -2.758 2.490 2.380
H27 -0.575 2.290 3.527
H28 0.920 0.395 3.023

Bonds of each atom but hydrogen, with their lengths:
C1: S2 1.800, H15 1.088, H16 1.087, H17 1.088
S2: C1 1.800, O3 1.480, C4 1.774
O3: S2 1.480
C4: S2 1.774, C5 1.332, H18 1.083
C5: C4 1.332, C6 1.467, H19 1.086
C6: C5 1.467, C7 1.512, C8 1.524, H20 1.081
C7: C6 1.512, C8 1.492, H21 1.081, H22 1.080
C8: C6 1.524, C7 1.492, C9 1.489, H23 1.083
C9: C8 1.489, C10 1.396, C14 1.392
C10: C9 1.396, C11 1.388, H24 1.082
C11: C10 1.388, C12 1.392, H25 1.081
C12: C11 1.392, C13 1.388, H26 1.081
C13: C12 1.388, C14 1.393, H27 1.081
C14: C9 1.392, C13 1.393, H28 1.081

C4=C5 E: S2 and C6 on opposite sides

## OCC/C=N/C[C@@H]1CO1

atom x y z
O1 -0.223 2.552 1.805
C2 -0.948 2.601 0.594
C3 -0.073 2.310 -0.614
C4 0.502 0.928 -0.611
N5 0.400 0.157 0.393
C6 0.946 -1.181 0.258
C7 -0.178 -2.174 0.239
C8 -0.080 -3.403 -0.542
O9 -0.855 -2.295 -1.012
H10 0.079 1.639 1.874
H11 -1.781 1.893 0.612
H12 -1.361 3.605 0.515
H13 0.752 3.027 -0.659
H14 -0.648 2.439 -1.534
H15 1.022 0.601 -1.518
H16 1.589 -1.382 1.118
H17 1.535 -1.296 -0.660
H18 -0.840 -2.152 1.097
H19 0.823 -3.599 -1.106
H20 -0.656 -4.270 -0.248

Bonds of each atom but hydrogen, with their lengths:
O1: C2 1.412, H10 0.964
C2: O1 1.412, C3 1.520, H11 1.093, H12 1.088
C3: C2 1.520, C4 1.497, H13 1.094, H14 1.093
C4: C3 1.497, N5 1.270, H15 1.095
N5: C4 1.270, C6 1.451
C6: N5 1.451, C7 1.500, H16 1.092, H17 1.097
C7: C6 1.500, C8 1.459, O9 1.428, H18 1.084
C8: C7 1.459, O9 1.431, H19 1.083, H20 1.082
O9: C7 1.428, C8 1.431

C4=N5 E: C3 and C6 on opposite sides

## C=COC/C=C\C(C)=O

atom x y z
C1 -3.324 -0.495 -1.038
C2 -2.581 -1.586 -1.233
O3 -1.263 -1.746 -0.968
C4 -0.615 -0.608 -0.418
C5 0.808 -0.991 -0.189
C6 1.756 -0.214 0.349
C7 1.508 1.172 0.805
C8 2.672 1.888 1.435
O9 0.417 1.699 0.684
H10 -4.368 -0.535 -1.303
H11 -2.937 0.426 -0.631
H12 -2.995 -2.495 -1.644
H13 -0.691 0.241 -1.103
H14 -1.100 -0.305 0.513
H15 1.060 -1.998 -0.496
H16 2.757 -0.606 0.468
H17 3.517 1.905 0.747
H18 2.993 1.348 2.327
H19 2.385 2.900 1.700

Bonds of each atom but hydrogen, with their lengths:
C1: C2 1.334, H10 1.078, H11 1.079
C2: C1 1.334, O3 1.354, H12 1.080
O3: C2 1.354, C4 1.420
C4: O3 1.420, C5 1.491, H13 1.094, H14 1.093
C5: C4 1.491, C6 1.339, H15 1.082
C6: C5 1.339, C7 1.480, H16 1.082
C7: C6 1.480, C8 1.505, O9 1.218
C8: C7 1.505, H17 1.090, H18 1.091, H19 1.085
O9: C7 1.218

C5=C6 Z: C4 and C7 on the same side

## C/C=C/COP(=O)(O)O

atom x y z
C1 -2.693 0.333 -0.806
C2 -1.346 0.761 -0.323
C3 -0.209 0.610 -1.007
C4 1.112 1.067 -0.479
O5 1.968 -0.052 -0.151
P6 1.559 -0.922 1.106
O7 1.030 -0.140 2.217
O8 0.634 -2.076 0.555
O9 2.859 -1.758 1.385
H10 -3.156 -0.362 -0.105
H11 -2.631 -0.146 -1.783
H12 -3.361 1.191 -0.886
H13 -1.296 1.229 0.656
H14 -0.215 0.130 -1.981
H15 1.669 1.624 -1.228
H16 0.980 1.680 0.411
H17 -0.201 -1.718 0.235
H18 3.294 -1.451 2.184

Bonds of each atom but hydrogen, with their lengths:
C1: C2 1.494, H10 1.090, H11 1.090, H12 1.090
C2: C1 1.494, C3 1.335, H13 1.086
C3: C2 1.335, C4 1.494, H14 1.086
C4: C3 1.494, O5 1.447, H15 1.087, H16 1.089
O5: C4 1.447, P6 1.582
P6: O5 1.582, O7 1.458, O8 1.578, O9 1.571
O7: P6 1.458
O8: P6 1.578, H17 0.963
O9: P6 1.571, H18 0.960

C2=C3 E: C1 and C4 on opposite sides

## FC(F)(F)O[C@@H]1O[C@@H]1CCl

atom x y z
F1 0.528 2.675 -0.417
C2 -0.548 2.011 -0.830
F3 -1.599 2.532 -0.193
F4 -0.702 2.202 -2.123
O5 -0.441 0.680 -0.617
C6 -0.201 0.314 0.710
O7 1.143 0.144 1.069
C8 0.308 -1.026 0.932
C9 0.648 -1.923 -0.216
Cl10 -0.712 -3.041 -0.493
H11 -0.825 0.833 1.424
H12 0.070 -1.522 1.865
H13 1.522 -2.524 0.013
H14 0.811 -1.356 -1.126

Bonds of each atom but hydrogen, with their lengths:
F1: C2 1.330
C2: F1 1.330, F3 1.335, F4 1.316, O5 1.352
F3: C2 1.335
F4: C2 1.316
O5: C2 1.352, C6 1.397
C6: O5 1.397, O7 1.401, C8 1.451, H11 1.081
O7: C6 1.401, C8 1.444
C8: C6 1.451, O7 1.444, C9 1.496, H12 1.083
C9: C8 1.496, Cl10 1.782, H13 1.085, H14 1.085
Cl10: C9 1.782

## NC/C=C\C=C/c1cccs1

atom x y z
N1 -1.225 -2.864 -3.005
C2 -1.019 -1.433 -2.760
C3 0.146 -1.130 -1.868
C4 0.106 -0.564 -0.648
C5 -1.097 -0.153 0.053
C6 -1.139 0.578 1.186
C7 -0.010 1.197 1.865
C8 1.154 1.728 1.359
C9 1.997 2.279 2.357
C10 1.465 2.169 3.612
S11 -0.060 1.399 3.579
H12 -1.305 -3.348 -2.119
H13 -0.415 -3.256 -3.467
H14 -1.941 -1.023 -2.353
H15 -0.870 -0.954 -3.729
H16 1.116 -1.433 -2.251
H17 1.041 -0.425 -0.121
H18 -2.045 -0.496 -0.339
H19 -2.106 0.732 1.648
H20 1.372 1.757 0.302
H21 2.948 2.745 2.154
H22 1.890 2.496 4.544

Bonds of each atom but hydrogen, with their lengths:
N1: C2 1.466, H12 1.013, H13 1.012
C2: N1 1.466, C3 1.498, H14 1.088, H15 1.091
C3: C2 1.498, C4 1.345, H16 1.086
C4: C3 1.345, C5 1.452, H17 1.082
C5: C4 1.452, C6 1.349, H18 1.082
C6: C5 1.349, C7 1.456, H19 1.083
C7: C6 1.456, C8 1.376, S11 1.727
C8: C7 1.376, C9 1.418, H20 1.080
C9: C8 1.418, C10 1.368, H21 1.078
C10: C9 1.368, S11 1.709, H22 1.075
S11: C7 1.727, C10 1.709

C3=C4 Z: C2 and C5 on the same side
C5=C6 Z: C4 and C7 on the same side